## Tautomers, computed (isolated molecules, 298.15 K, from a machine-learned potential, ±3 kJ/mol)

tautomer A: tautomer B; ΔH (A to B) (kJ/mol); ΔG (A to B) (kJ/mol)
CSc1c[nH]c2cc(NC(C)=O)ccc12: C=C(O)Nc1ccc2c(SC)c[nH]c2c1; 105; 107
CSc1c[nH]c2cc(NC(C)=O)ccc12: CSc1c[nH]c2cc(N=C(C)O)ccc12; 47; 49